Bond strengths, calculated (isolated molecules, 298.15 K, from a machine-learned potential, ±0.02 eV)

CCCSCS(C)(=O)=O

| bond | radicals formed | bond dissociation enthalpy (eV) |
| --- | --- | --- |
| C-S | [CH2]SCCC + C[S](=O)=O | 2.803 |
| C-S | CCCSC[S](=O)=O + methyl radical, [CH3] | 3.139 |
| C-S | [CH2]CC + CS(=O)(=O)C[S] | 3.327 |
| C-S | CCC[S] + [CH2]S(C)(=O)=O | 3.333 |
| C-C | ethyl radical, [CH2]C + [CH2]SCS(C)(=O)=O | 3.628 |
| C-C | methyl radical, [CH3] + [CH2]CSCS(C)(=O)=O | 3.828 |
| C-H | CCCS[CH]S(C)(=O)=O + hydrogen atom, [H] | 4.030 |
| C-H | CC[CH]SCS(C)(=O)=O + hydrogen atom, [H] | 4.106 |
| C-H | C[CH]CSCS(C)(=O)=O + hydrogen atom, [H] | 4.249 |
| C-H | [CH2]CCSCS(C)(=O)=O + hydrogen atom, [H] | 4.410 |
| C-H | [CH2]S(=O)(=O)CSCCC + hydrogen atom, [H] | 4.547 |

CCCSCc1ccc(C#N)cc1

| bond | radicals formed | bond dissociation enthalpy (eV) |
| --- | --- | --- |
| C-S | CCC[S] + [CH2]c1ccc(C#N)cc1 | 2.673 |
| C-S | [CH2]CC + N#Cc1ccc(C[S])cc1 | 3.286 |
| C-H | CCCS[CH]c1ccc(C#N)cc1 + hydrogen atom, [H] | 3.569 |
| C-C | ethyl radical, [CH2]C + [CH2]SCc1ccc(C#N)cc1 | 3.585 |
| C-C | methyl radical, [CH3] + [CH2]CSCc1ccc(C#N)cc1 | 3.847 |
| C-H | CC[CH]SCc1ccc(C#N)cc1 + hydrogen atom, [H] | 4.078 |
| C-C | [CH2]SCCC + N#Cc1cc[c]cc1 | 4.195 |
| C-H | C[CH]CSCc1ccc(C#N)cc1 + hydrogen atom, [H] | 4.218 |
| C-H | [CH2]CCSCc1ccc(C#N)cc1 + hydrogen atom, [H] | 4.414 |
| C-H | CCCSCc1[c]cc(C#N)cc1 + hydrogen atom, [H] | 4.923 |
| C-H | CCCSCc1c[c]c(C#N)cc1 + hydrogen atom, [H] | 4.961 |
| C-C | CCCSCc1cc[c]cc1 + [C]#N | 5.815 |

CCCSCc1ccccc1

| bond | radicals formed | bond dissociation enthalpy (eV) |
| --- | --- | --- |
| C-S | CCC[S] + benzyl radical, [CH2]c1ccccc1 | 2.706 |
| C-S | [CH2]CC + [S]Cc1ccccc1 | 3.275 |
| C-C | ethyl radical, [CH2]C + [CH2]SCc1ccccc1 | 3.571 |
| C-H | CCCS[CH]c1ccccc1 + hydrogen atom, [H] | 3.633 |
| C-C | methyl radical, [CH3] + [CH2]CSCc1ccccc1 | 3.842 |
| C-H | CC[CH]SCc1ccccc1 + hydrogen atom, [H] | 4.071 |
| C-C | [CH2]SCCC + phenyl radical, [c]1ccccc1 | 4.164 |
| C-H | C[CH]CSCc1ccccc1 + hydrogen atom, [H] | 4.219 |
| C-H | [CH2]CCSCc1ccccc1 + hydrogen atom, [H] | 4.408 |
| C-H | CCCSCc1c[c]ccc1 + hydrogen atom, [H] | 4.882 |
| C-H | CCCSCc1[c]cccc1 + hydrogen atom, [H] | 4.883 |
| C-H | CCCSCc1cc[c]cc1 + hydrogen atom, [H] | 4.896 |

CCSCBr

| bond | radicals formed | bond dissociation enthalpy (eV) |
| --- | --- | --- |
| C-Br | [CH2]SCC + bromine atom, [Br] | 2.717 |
| C-S | CC[S] + [CH2]Br | 3.167 |
| C-S | ethyl radical, [CH2]C + [S]CBr | 3.268 |
| C-C | methyl radical, [CH3] + [CH2]SCBr | 3.637 |
| C-H | CCS[CH]Br + hydrogen atom, [H] | 4.012 |
| C-H | C[CH]SCBr + hydrogen atom, [H] | 4.079 |
| C-H | [CH2]CSCBr + hydrogen atom, [H] | 4.350 |